# Tautomeric equilibria, calculated (isolated molecules, 298.15 K, ±0.6 kcal/mol)

{"tautomer_a": "CC(CBr)OC(=O)Cc1ccc([N+](=O)[O-])cc1", "tautomer_b": "CC(CBr)OC(O)=Cc1ccc([N+](=O)[O-])cc1", "delta_h_a_to_b_kcal_per_mol": 21.4, "delta_g_a_to_b_kcal_per_mol": 21.0}
{"tautomer_a": "CC(CC(=O)O)OC(=O)CC1CC1", "tautomer_b": "CC(C=C(O)O)OC(O)=CC1CC1", "delta_h_a_to_b_kcal_per_mol": 46.4, "delta_g_a_to_b_kcal_per_mol": 47.5}
{"tautomer_a": "CC(CC(=O)O)OC(=O)CC1CC1", "tautomer_b": "CC(CC(=O)O)OC(O)=CC1CC1", "delta_h_a_to_b_kcal_per_mol": 25.7, "delta_g_a_to_b_kcal_per_mol": 26.1}
{"tautomer_a": "CC(CC(=O)O)OC(=O)CC1CC1", "tautomer_b": "CC(C=C(O)O)OC(=O)CC1CC1", "delta_h_a_to_b_kcal_per_mol": 17.8, "delta_g_a_to_b_kcal_per_mol": 18.9}
{"tautomer_a": "CC(CC(=O)O)OC(=O)CN(C)C", "tautomer_b": "CC(C=C(O)O)OC(O)=CN(C)C", "delta_h_a_to_b_kcal_per_mol": 41.9, "delta_g_a_to_b_kcal_per_mol": 42.8}
{"tautomer_a": "CC(CC(=O)O)OC(=O)CN(C)C", "tautomer_b": "CC(CC(=O)O)OC(O)=CN(C)C", "delta_h_a_to_b_kcal_per_mol": 22.1, "delta_g_a_to_b_kcal_per_mol": 22.1}
{"tautomer_a": "CC(CC(=O)O)OC(=O)CN(C)C", "tautomer_b": "CC(C=C(O)O)OC(=O)CN(C)C", "delta_h_a_to_b_kcal_per_mol": 18.3, "delta_g_a_to_b_kcal_per_mol": 19.5}
{"tautomer_a": "CC(CC(F)(F)F)OC(=O)Cc1ccc(Cl)cc1", "tautomer_b": "CC(CC(F)(F)F)OC(O)=Cc1ccc(Cl)cc1", "delta_h_a_to_b_kcal_per_mol": 22.2, "delta_g_a_to_b_kcal_per_mol": 22.3}
{"tautomer_a": "CC(CC(N)=O)OC(=O)CCC(=O)O", "tautomer_b": "CC(C=C(N)O)OC(O)=CCC(=O)O", "delta_h_a_to_b_kcal_per_mol": 47.9, "delta_g_a_to_b_kcal_per_mol": 48.6}
{"tautomer_a": "CC(CC(N)=O)OC(=O)CCC(=O)O", "tautomer_b": "CC(CC(N)=O)OC(=O)CC=C(O)O", "delta_h_a_to_b_kcal_per_mol": 23.5, "delta_g_a_to_b_kcal_per_mol": 23.3}
{"tautomer_a": "CC(CC(N)=O)OC(=O)CCC(=O)O", "tautomer_b": "CC(CC(=N)O)OC(=O)CCC(=O)O", "delta_h_a_to_b_kcal_per_mol": 14.7, "delta_g_a_to_b_kcal_per_mol": 15.2}
{"tautomer_a": "CC(CC(N)=O)OC(=O)CCC(=O)O", "tautomer_b": "CC(CC(N)=O)OC(O)=CCC(=O)O", "delta_h_a_to_b_kcal_per_mol": 24.9, "delta_g_a_to_b_kcal_per_mol": 25.0}
{"tautomer_a": "CC(CC1CC1)OC(=O)CP(C)C", "tautomer_b": "CC(CC1CC1)OC(O)=CP(C)C", "delta_h_a_to_b_kcal_per_mol": 22.3, "delta_g_a_to_b_kcal_per_mol": 21.9}